**Computed geometry (gas phase, Å, at the energy minimum)**

25
C10H14O
C -0.9198 0.5789 -1.6772
C -2.2183 0.7445 1.8353
C 1.9628 -2.2605 0.3907
C 0.3860 0.0481 -1.9216
C 2.1826 -0.9017 -0.2740
H 3.8995 -0.3884 0.9390
H -1.6190 0.9589 -2.4008
H 2.3637 0.2137 1.5690
C -1.1186 0.5133 -0.3309
O -0.0156 -0.0259 0.2688
H 1.4432 -2.9455 -0.2776
H 1.3632 -2.1460 1.2934
H -1.3613 0.3194 2.3356
C 0.8914 -0.3032 -0.7115
H 2.9174 -2.7056 0.6698
H -3.1250 2.3854 -0.7678
H -3.0651 1.0423 2.4365
H 2.7705 -1.0451 -1.1830
H -4.2010 1.7551 0.4849
C -3.4158 1.4895 -0.2184
C -2.2398 0.9016 0.5051
H 3.1167 1.0068 0.1841
C 2.9390 0.0434 0.6595
H -3.8221 0.7804 -0.9404
H 0.8854 -0.0594 -2.8686
SMILES: C=C(C)c1ccc(C(C)C)o1

26
C11H14O
C -0.7520 -0.6155 -0.5449
H 3.7360 2.6217 -1.5358
C 2.3998 1.8472 0.5564
C -0.6152 -0.6519 -1.8966
H -2.1261 -1.2259 3.4815
H -1.2476 -1.1930 -2.5784
C 2.9247 1.9822 -1.8742
H 0.9274 0.3644 -3.1859
H 3.2386 2.4930 0.7720
H 3.3513 1.1428 -2.4241
H -3.4355 0.0280 1.1542
H -1.8154 0.5114 1.7056
O 0.2243 0.1679 -0.0019
H -1.0801 -3.1225 1.4787
H -0.2080 -1.6391 1.9273
H 2.3054 2.5482 -2.5708
C 0.5187 0.1591 -2.2123
C 0.9949 0.6361 -1.0273
H -2.4209 -1.8221 -0.1701
H -3.1968 -2.1372 2.4010
H 1.8040 1.4913 1.3832
C -2.3275 -1.4828 2.4449
C -1.7050 -1.2288 0.3983
C -2.4452 -0.3311 1.4243
C -1.1643 -2.0453 1.6012
C 2.1144 1.5020 -0.7064
SMILES: C=C(C)c1ccc(C2CCC2)o1

21
C9H10O2
H 2.3502 -0.9567 -0.1632
C 1.4091 -0.5447 0.1551
H -2.0733 -0.3750 -1.8982
H -1.4797 -1.2049 -3.4453
H -2.1122 0.7063 2.3323
C 1.1103 0.0617 1.4155
H -1.6922 3.0700 3.0689
C -1.0967 1.0848 2.3025
C -0.0503 -0.9843 -1.9170
O -0.7342 0.0742 0.1514
H 0.7579 -1.9551 -3.6424
C -0.8599 2.4704 2.7239
C -1.2719 -0.8450 -2.4482
C 0.2608 -0.5150 -0.5788
H 1.4527 -2.5032 -2.1123
H 1.9174 -0.9418 -2.7744
C -0.1968 0.4164 1.3526
O -0.5193 1.3703 3.5704
H -0.0145 2.9990 2.3037
H 1.7598 0.2062 2.2597
C 1.0827 -1.6336 -2.6562
SMILES: C=C(C)c1ccc([C@@H]2CO2)o1

18
C7H9NO
H -2.1343 1.7509 -2.9829
C -0.0200 -0.0523 0.1492
N -1.2399 1.8029 -2.5245
C -1.1629 0.9826 -1.4129
H -3.1580 0.5221 -0.6697
C 2.4115 -0.2181 0.3112
C -2.0900 0.4469 -0.5761
H 1.9570 -1.6135 2.4558
C 1.1939 -0.5038 0.7942
H 3.2968 -0.5723 0.8188
C -1.3372 -0.2232 0.4422
H -0.4879 1.6422 -3.1764
H -1.7274 -0.7679 1.2836
H 2.5377 0.3687 -0.5858
H 0.4589 -0.7395 2.7968
H 0.4131 -2.2111 1.8359
O 0.0913 0.6996 -1.0021
C 0.9973 -1.3140 2.0425
SMILES: C=C(C)c1ccc(N)o1

22
C8H10O3S
C -1.2442 -1.6513 1.9322
C -0.5452 -0.1845 -3.4302
H -1.2326 -0.7987 -2.8551
O 0.1030 -0.5162 -0.2374
H 1.8865 2.1386 -0.9385
H 0.9702 2.0062 1.6546
H 0.4115 0.4375 3.7128
H -1.7715 -2.0909 2.7660
S 1.0633 -0.3198 -2.7200
H -1.1721 -0.2313 4.1187
O 1.4056 -1.7061 -2.6790
H -0.4562 -0.5633 -4.4461
H -0.8447 0.8592 -3.4317
O 1.9227 0.6384 -3.3441
C -0.6088 0.2980 3.3546
C 0.8312 0.2513 -1.0881
C 0.8057 1.2982 0.8623
H -1.2302 -2.1903 0.9969
C 1.2849 1.3760 -0.4780
C 0.0929 0.1357 0.9594
H -1.0491 1.2866 3.2226
C -0.6230 -0.4734 2.0682
SMILES: C=C(C)c1ccc(S(C)(=O)=O)o1

28
C13H13NO
H -2.6784 -2.4497 -2.2887
O 0.5342 -0.4681 0.7055
C -2.8033 -0.4590 -3.0809
H 2.0567 0.4145 4.3225
C 4.0184 -0.2105 3.9522
H -4.2629 -1.6034 -3.9014
H 2.1167 2.0911 1.9698
H 4.4381 0.3144 4.7977
C 0.6177 1.7258 0.3243
C 1.4979 1.4135 1.4087
C -1.3909 -1.1068 -1.2283
C 2.0699 -0.8769 2.5369
H -4.2627 -0.0265 -4.4214
C -0.9101 0.1981 -1.0999
H 4.6978 -0.7766 3.3286
H 0.4254 2.6966 -0.0968
N -3.6978 -0.7948 -4.0999
C -1.3910 1.1671 -1.9853
C 0.0562 0.5501 -0.0714
H -2.6756 1.6122 -3.6380
C 2.7149 -0.1672 3.6870
C -2.3216 -1.4313 -2.2041
H -1.0324 2.1849 -1.9137
H 1.3112 -1.5718 2.9065
H 2.8145 -1.4739 2.0052
C -2.3208 0.8469 -2.9597
H -1.0335 -1.8720 -0.5547
C 1.4112 0.0734 1.5992
SMILES: C=CCc1ccc(-c2ccc(N)cc2)o1